## Bond strengths (calculated, isolated molecules, 298.15 K, some bonds left out, machine-learned potential, ±0.5 kcal/mol)

### CNC(CO)C(O)c1nn[nH]n1

{"bond": "C-C", "radicals_formed": "CN[CH]CO + O[CH]c1nn[nH]n1", "bond_dissociation_enthalpy_kcal_per_mol": 69.0}
{"bond": "C-C", "radicals_formed": "CN[CH]C(O)c1nn[nH]n1 + [CH2]O", "bond_dissociation_enthalpy_kcal_per_mol": 80.5}
{"bond": "C-N", "radicals_formed": "methyl radical ([CH3]) + [NH]C(CO)C(O)c1nn[nH]n1", "bond_dissociation_enthalpy_kcal_per_mol": 82.9}
{"bond": "C-H", "radicals_formed": "CNC(CO)[C](O)c1nn[nH]n1 + hydrogen atom ([H])", "bond_dissociation_enthalpy_kcal_per_mol": 83.2}
{"bond": "C-N", "radicals_formed": "C[NH] + OC[CH]C(O)c1nn[nH]n1", "bond_dissociation_enthalpy_kcal_per_mol": 86.2}
{"bond": "C-O", "radicals_formed": "CNC([CH]c1nn[nH]n1)CO + hydroxyl radical ([OH])", "bond_dissociation_enthalpy_kcal_per_mol": 86.5}
{"bond": "C-H", "radicals_formed": "CN[C](CO)C(O)c1nn[nH]n1 + hydrogen atom ([H])", "bond_dissociation_enthalpy_kcal_per_mol": 91.6}
{"bond": "C-H", "radicals_formed": "[CH2]NC(CO)C(O)c1nn[nH]n1 + hydrogen atom ([H])", "bond_dissociation_enthalpy_kcal_per_mol": 92.5}
{"bond": "C-H", "radicals_formed": "CNC([CH]O)C(O)c1nn[nH]n1 + hydrogen atom ([H])", "bond_dissociation_enthalpy_kcal_per_mol": 93.7}
{"bond": "C-O", "radicals_formed": "[CH2]C(NC)C(O)c1nn[nH]n1 + hydroxyl radical ([OH])", "bond_dissociation_enthalpy_kcal_per_mol": 95.5}
{"bond": "N-H", "radicals_formed": "C[N]C(CO)C(O)c1nn[nH]n1 + hydrogen atom ([H])", "bond_dissociation_enthalpy_kcal_per_mol": 96.8}
{"bond": "O-H", "radicals_formed": "CNC(CO)C([O])c1nn[nH]n1 + hydrogen atom ([H])", "bond_dissociation_enthalpy_kcal_per_mol": 104.0}
{"bond": "O-H", "radicals_formed": "CNC(C[O])C(O)c1nn[nH]n1 + hydrogen atom ([H])", "bond_dissociation_enthalpy_kcal_per_mol": 107.8}
{"bond": "C-C", "radicals_formed": "CNC([CH]O)CO + [c]1nn[nH]n1", "bond_dissociation_enthalpy_kcal_per_mol": 107.9}
{"bond": "N-H", "radicals_formed": "CNC(CO)C(O)C1=N[N]N=N1 + hydrogen atom ([H])", "bond_dissociation_enthalpy_kcal_per_mol": 109.9}

### CNC(CO)C1CS1

{"bond": "C-N", "radicals_formed": "methyl radical ([CH3]) + [NH]C(CO)C1CS1", "bond_dissociation_enthalpy_kcal_per_mol": 83.1}
{"bond": "C-C", "radicals_formed": "CN[CH]CO + [CH]1CS1", "bond_dissociation_enthalpy_kcal_per_mol": 85.9}
{"bond": "C-H", "radicals_formed": "CN[C](CO)C1CS1 + hydrogen atom ([H])", "bond_dissociation_enthalpy_kcal_per_mol": 93.0}
{"bond": "C-H", "radicals_formed": "CNC([CH]O)C1CS1 + hydrogen atom ([H])", "bond_dissociation_enthalpy_kcal_per_mol": 93.2}
{"bond": "C-H", "radicals_formed": "[CH2]NC(CO)C1CS1 + hydrogen atom ([H])", "bond_dissociation_enthalpy_kcal_per_mol": 94.0}
{"bond": "N-H", "radicals_formed": "C[N]C(CO)C1CS1 + hydrogen atom ([H])", "bond_dissociation_enthalpy_kcal_per_mol": 96.5}
{"bond": "C-O", "radicals_formed": "[CH2]C(NC)C1CS1 + hydroxyl radical ([OH])", "bond_dissociation_enthalpy_kcal_per_mol": 97.5}
{"bond": "C-H", "radicals_formed": "CNC(CO)[C]1CS1 + hydrogen atom ([H])", "bond_dissociation_enthalpy_kcal_per_mol": 101.1}
{"bond": "C-H", "radicals_formed": "CNC(CO)C1[CH]S1 + hydrogen atom ([H])", "bond_dissociation_enthalpy_kcal_per_mol": 102.0}
{"bond": "O-H", "radicals_formed": "CNC(C[O])C1CS1 + hydrogen atom ([H])", "bond_dissociation_enthalpy_kcal_per_mol": 106.5}